Calculated reaction thermochemistry (isolated molecules, 298.15 K, ±0.7 kcal/mol):

reaction: type | heat of reaction (kcal/mol) | Gibbs energy of reaction (kcal/mol)
- SC1COC(Cl)C1 -> SC1C=COC1 + hydrogen chloride, Cl: loss of hydrogen chloride | 14.6 | 3.6
- SC1COC(Cl)C1 + water, O -> OC1CC(S)CO1 + hydrogen chloride, Cl: exchange of chlorine for hydroxyl | 0.1 | 0.2
- SC1COC(Cl)C1 + chlorine, ClCl -> SC1COC(Cl)(Cl)C1 + hydrogen chloride, Cl: chlorination of a saturated carbon | -27.1 | -26.8
- SC1COC(Cl)C1 + chlorine, ClCl -> SC1(Cl)COC(Cl)C1 + hydrogen chloride, Cl: chlorination of a saturated carbon | -27.2 | -26.6
- SC1COC(S)C1 + chlorine, ClCl -> SC1CC(S)C(Cl)O1 + hydrogen chloride, Cl: chlorination of a saturated carbon | -33.6 | -32.9
- SC1COC(S)C1 + chlorine, ClCl -> SC1COC(S)(Cl)C1 + hydrogen chloride, Cl: chlorination of a saturated carbon | -29.6 | -29.4
- [N-]=[N+]=NC(=O)C1CC(C=O)CO1 + water, O -> [N-]=[N+]=NC(=O)C1CC(C(O)O)CO1: hydration of the carbonyl group | -8.8 | 3.0
- [N-]=[N+]=NC(=O)C1CC(C=O)CO1 + hydrogen, [H][H] -> NC(=O)C1CC(C=O)CO1 + nitrogen, N#N: reduction of the azide with hydrogen | -86.2 | -88.5
- [N-]=[N+]=NC(=O)C1CC(C=O)CO1 + chlorine, ClCl -> [N-]=[N+]=NC(=O)C1CC(C=O)C(Cl)O1 + hydrogen chloride, Cl: chlorination of a saturated carbon | -32.0 | -31.4
- [N-]=[N+]=NC(=O)C1CC(C=O)CO1 + hydrogen cyanide, C#N -> N#CC(O)C1COC(C(=O)N=[N+]=[N-])C1: addition of hydrogen cyanide to the carbonyl group | -13.0 | -2.1
- [N-]=[N+]=NC(=O)C1CC(C=O)CO1 + hydroxylamine, NO -> [N-]=[N+]=NC(=O)C1CC(C=NO)CO1 + water, O: oxime formation | -12.2 | -11.1
- [N-]=[N+]=NC(=O)C1CC(C=O)CO1 + methane, C -> formaldehyde, C=O + CC1COC(C(=O)N=[N+]=[N-])C1: exchange of groups with methane | 9.8 | 8.1
- [N-]=[N+]=NC(=O)C1CC(C=O)CO1 + methanol, CO -> COC(O)C1COC(C(=O)N=[N+]=[N-])C1: addition of methanol to the carbonyl group | -12.6 | 0.2
- [N-]=[N+]=NC(=O)C1CC(C=O)CO1 + chlorine, ClCl -> [N-]=[N+]=NC(=O)C1OCC(C=O)C1Cl + hydrogen chloride, Cl: chlorination of a saturated carbon | -26.8 | -26.1
- [N-]=[N+]=NC(=O)C1CC(Cl)CO1 + water, O -> [N-]=[N+]=NC(=O)C1CC(O)CO1 + hydrogen chloride, Cl: exchange of chlorine for hydroxyl | 2.0 | 3.1
- [N-]=[N+]=NC(=O)C1CC(Cl)CO1 + chlorine, ClCl -> [N-]=[N+]=NC(=O)C1CC(Cl)C(Cl)O1 + hydrogen chloride, Cl: chlorination of a saturated carbon | -33.2 | -32.2
- [N-]=[N+]=NC(=O)C1CC(Cl)CO1 + acetylene, C#C -> O=C(C1CC(Cl)CO1)n1ccnn1: addition of acetylene to the azide | -60.1 | -47.3
- [N-]=[N+]=NC(=O)C1CC(Cl)CO1 -> [N-]=[N+]=NC(=O)C1CC=CO1 + hydrogen chloride, Cl: loss of hydrogen chloride | 11.6 | 0.9
- [N-]=[N+]=NC(=O)C1CC(Cl)CO1 + hydrogen, [H][H] -> NC(=O)C1CC(Cl)CO1 + nitrogen, N#N: reduction of the azide with hydrogen | -87.6 | -89.2
- [N-]=[N+]=NC(=O)C1CC(Cl)CO1 + methane, C -> CC1CC(Cl)CO1 + [N-]=[N+]=NC=O: exchange of groups with methane | 5.6 | 3.4
- [N-]=[N+]=NC(=O)C1CC(Cl)CO1 -> [N-]=[N+]=NC(=O)C1C=CCO1 + hydrogen chloride, Cl: loss of hydrogen chloride | 13.8 | 2.9
- [N-]=[N+]=NC(=O)C1CC(Cl)CO1 -> O=C=NC1CC(Cl)CO1 + nitrogen, N#N: rearrangement of the acyl azide to the isocyanate | -59.9 | -71.1
- [N-]=[N+]=NC(=O)C1CCCO1 + chlorine, ClCl -> [N-]=[N+]=NC(=O)C1OCCC1Cl + hydrogen chloride, Cl: chlorination of a saturated carbon | -28.9 | -28.1
- [N-]=[N+]=NC(=O)C1CCCO1 + hydrogen, [H][H] -> NC(=O)C1CCCO1 + nitrogen, N#N: reduction of the azide with hydrogen | -87.0 | -88.7
- [N-]=[N+]=NC(=O)C1CCCO1 + methane, C -> CC1CCCO1 + [N-]=[N+]=NC=O: exchange of groups with methane | 7.0 | 5.0
- [N-]=[N+]=NC(=O)C1CCCO1 + chlorine, ClCl -> [N-]=[N+]=NC(=O)C1CCC(Cl)O1 + hydrogen chloride, Cl: chlorination of a saturated carbon | -34.1 | -33.1
- [N-]=[N+]=NC(=O)C1CCCO1 + acetylene, C#C -> O=C(C1CCCO1)n1ccnn1: addition of acetylene to the azide | -60.1 | -47.1
- [N-]=[N+]=NC(=O)C1CCCO1 -> O=C=NC1CCCO1 + nitrogen, N#N: rearrangement of the acyl azide to the isocyanate | -60.6 | -71.5
- [N-]=[N+]=NC1CC(CN)CO1 + hydrogen, [H][H] -> NCC1COC(N)C1 + nitrogen, N#N: reduction of the azide with hydrogen | -78.2 | -78.9
- [N-]=[N+]=NC1CC(CN)CO1 + methane, C -> CC1COC(N=[N+]=[N-])C1 + methylamine, CN: exchange of groups with methane | 4.7 | 2.7
- [N-]=[N+]=NC1CC(CN)CO1 + acetylene, C#C -> NCC1COC(n2ccnn2)C1: addition of acetylene to the azide | -64.7 | -51.2
- [N-]=[N+]=NC1CC(CN)CO1 + chlorine, ClCl -> [N-]=[N+]=NC1CC(C(N)Cl)CO1 + hydrogen chloride, Cl: chlorination of a saturated carbon | -36.1 | -35.2
- [N-]=[N+]=NC1CC(CN)CO1 + chlorine, ClCl -> [N-]=[N+]=NC1(Cl)CC(CN)CO1 + hydrogen chloride, Cl: chlorination of a saturated carbon | -32.1 | -31.1
- [N-]=[N+]=NC1CC(Cc2ccccc2)CO1 + hydrogen, [H][H] -> NC1CC(Cc2ccccc2)CO1 + nitrogen, N#N: reduction of the azide with hydrogen | -77.5 | -79.1
- [N-]=[N+]=NC1CC(Cc2ccccc2)CO1 + chlorine, ClCl -> [N-]=[N+]=NC1CC(Cc2cccc(Cl)c2)CO1 + hydrogen chloride, Cl: chlorination of the aromatic ring | -29.5 | -28.6
- [N-]=[N+]=NC1CC(Cc2ccccc2)CO1 + chlorine, ClCl -> [N-]=[N+]=NC1CC(Cc2ccc(Cl)cc2)CO1 + hydrogen chloride, Cl: chlorination of the aromatic ring | -29.3 | -28.6
- [N-]=[N+]=NC1CC(Cc2ccccc2)CO1 + methane, C -> CC1COC(N=[N+]=[N-])C1 + toluene, Cc1ccccc1: exchange of groups with methane | 3.0 | -0.1
- [N-]=[N+]=NC1CC(Cc2ccccc2)CO1 + acetylene, C#C -> c1ccc(CC2COC(n3ccnn3)C2)cc1: addition of acetylene to the azide | -64.8 | -51.2
- [N-]=[N+]=NC1CC(Cc2ccccc2)CO1 + chlorine, ClCl -> [N-]=[N+]=NC1CC(C(Cl)c2ccccc2)CO1 + hydrogen chloride, Cl: chlorination of a saturated carbon | -30.0 | -29.1
- [N-]=[N+]=NC1CC(Cc2ccccc2)CO1 + nitric acid, O[N+](=O)[O-] -> [N-]=[N+]=NC1CC(Cc2ccc([N+](=O)[O-])cc2)CO1 + water, O: nitration of the aromatic ring with nitric acid | -30.5 | -28.8
- [N-]=[N+]=NC1CC(Cc2ccccc2)CO1 + nitric acid, O[N+](=O)[O-] -> [N-]=[N+]=NC1CC(Cc2cccc([N+](=O)[O-])c2)CO1 + water, O: nitration of the aromatic ring with nitric acid | -30.6 | -28.5
- [N-]=[N+]=NC1CC(Cl)CO1 + hydrogen, [H][H] -> NC1CC(Cl)CO1 + nitrogen, N#N: reduction of the azide with hydrogen | -78.9 | -80.6
- [N-]=[N+]=NC1CC(Cl)CO1 + water, O -> [N-]=[N+]=NC1CC(O)CO1 + hydrogen chloride, Cl: exchange of chlorine for hydroxyl | 2.5 | 3.1
- [N-]=[N+]=NC1CC(Cl)CO1 + acetylene, C#C -> ClC1COC(n2ccnn2)C1: addition of acetylene to the azide | -64.5 | -51.7
- [N-]=[N+]=NC1CC(Cl)CO1 + chlorine, ClCl -> [N-]=[N+]=NC1OCC(Cl)C1Cl + hydrogen chloride, Cl: chlorination of a saturated carbon | -26.3 | -25.7
- [N-]=[N+]=NC1CC(Cl)CO1 -> [N-]=[N+]=NC1C=CCO1 + hydrogen chloride, Cl: loss of hydrogen chloride | 14.8 | 3.9
- [N-]=[N+]=NC1CC(Cl)CO1 + chlorine, ClCl -> [N-]=[N+]=NC1CC(Cl)(Cl)CO1 + hydrogen chloride, Cl: chlorination of a saturated carbon | -26.6 | -25.7
- [N-]=[N+]=NC1CC(Cl)CO1 -> [N-]=[N+]=NC1CC=CO1 + hydrogen chloride, Cl: loss of hydrogen chloride | 11.6 | 0.8